# Bond dissociation enthalpies, computed (gas phase, 298.15 K, from a machine-learned potential, ±0.6 kcal/mol)

## O=CCNC(=O)c1cccc(Cl)c1

bond	radicals formed	bond dissociation enthalpy (kcal/mol)
C-C	formyl radical, [CH]=O + [CH2]NC(=O)c1cccc(Cl)c1	77.6
C-H	O=C[CH]NC(=O)c1cccc(Cl)c1 + hydrogen atom, [H]	79.9
C-N	[CH2]C=O + [NH]C(=O)c1cccc(Cl)c1	88.6
C-H	O=[C]CNC(=O)c1cccc(Cl)c1 + hydrogen atom, [H]	91.4
C-Cl	O=CCNC(=O)c1c[c]ccc1 + chlorine atom, [Cl]	96.5
C-N	[NH]CC=O + O=[C]c1cccc(Cl)c1	97.7
C-C	O=[C]NCC=O + Clc1c[c]ccc1	101.8
N-H	O=CC[N]C(=O)c1cccc(Cl)c1 + hydrogen atom, [H]	108.8
C-H	O=CCNC(=O)c1[c]ccc(Cl)c1 + hydrogen atom, [H]	111.8
C-H	O=CCNC(=O)c1[c]c(Cl)ccc1 + hydrogen atom, [H]	112.9
C-H	O=CCNC(=O)c1c[c]cc(Cl)c1 + hydrogen atom, [H]	113.0
C-H	O=CCNC(=O)c1cc[c]c(Cl)c1 + hydrogen atom, [H]	114.7

## O=CCNC(=O)c1cccc(F)c1

bond	radicals formed	bond dissociation enthalpy (kcal/mol)
C-C	formyl radical, [CH]=O + [CH2]NC(=O)c1cccc(F)c1	77.7
C-H	O=C[CH]NC(=O)c1cccc(F)c1 + hydrogen atom, [H]	79.9
C-N	[CH2]C=O + [NH]C(=O)c1cccc(F)c1	88.6
C-H	O=[C]CNC(=O)c1cccc(F)c1 + hydrogen atom, [H]	91.6
C-N	[NH]CC=O + O=[C]c1cccc(F)c1	97.8
C-C	O=[C]NCC=O + Fc1c[c]ccc1	102.0
N-H	O=CC[N]C(=O)c1cccc(F)c1 + hydrogen atom, [H]	109.0
C-H	O=CCNC(=O)c1[c]ccc(F)c1 + hydrogen atom, [H]	112.2
C-H	O=CCNC(=O)c1c[c]cc(F)c1 + hydrogen atom, [H]	113.3
C-H	O=CCNC(=O)c1[c]c(F)ccc1 + hydrogen atom, [H]	114.1
C-H	O=CCNC(=O)c1cc[c]c(F)c1 + hydrogen atom, [H]	115.5
C-F	O=CCNC(=O)c1c[c]ccc1 + fluorine atom, [F]	126.3

## O=CCNC(=O)c1cccc(O)c1

bond	radicals formed	bond dissociation enthalpy (kcal/mol)
C-C	formyl radical, [CH]=O + [CH2]NC(=O)c1cccc(O)c1	77.5
C-H	O=C[CH]NC(=O)c1cccc(O)c1 + hydrogen atom, [H]	79.6
C-N	[CH2]C=O + [NH]C(=O)c1cccc(O)c1	88.6
O-H	[O]c1cccc(C(=O)NCC=O)c1 + hydrogen atom, [H]	88.8
C-H	O=[C]CNC(=O)c1cccc(O)c1 + hydrogen atom, [H]	91.4
C-N	[NH]CC=O + O=[C]c1cccc(O)c1	97.7
C-C	O=[C]NCC=O + Oc1c[c]ccc1	102.7
N-H	O=CC[N]C(=O)c1cccc(O)c1 + hydrogen atom, [H]	109.2
C-O	O=CCNC(=O)c1c[c]ccc1 + hydroxyl radical, [OH]	112.1
C-H	O=CCNC(=O)c1[c]ccc(O)c1 + hydrogen atom, [H]	112.2
C-H	O=CCNC(=O)c1[c]c(O)ccc1 + hydrogen atom, [H]	112.7
C-H	O=CCNC(=O)c1c[c]cc(O)c1 + hydrogen atom, [H]	113.0
C-H	O=CCNC(=O)c1cc[c]c(O)c1 + hydrogen atom, [H]	114.2

## O=CCNC(=O)c1cccc(S)c1

bond	radicals formed	bond dissociation enthalpy (kcal/mol)
C-C	formyl radical, [CH]=O + [CH2]NC(=O)c1cccc(S)c1	77.6
C-H	O=C[CH]NC(=O)c1cccc(S)c1 + hydrogen atom, [H]	79.8
S-H	O=CCNC(=O)c1cccc([S])c1 + hydrogen atom, [H]	80.9
C-S	O=CCNC(=O)c1c[c]ccc1 + sulfanyl radical, [SH]	87.9
C-N	[CH2]C=O + [NH]C(=O)c1cccc(S)c1	88.6
C-H	O=[C]CNC(=O)c1cccc(S)c1 + hydrogen atom, [H]	91.9
C-N	[NH]CC=O + O=[C]c1cccc(S)c1	97.7
C-C	O=[C]NCC=O + Sc1c[c]ccc1	102.2
N-H	O=CC[N]C(=O)c1cccc(S)c1 + hydrogen atom, [H]	108.9
C-H	O=CCNC(=O)c1[c]ccc(S)c1 + hydrogen atom, [H]	111.9
C-H	O=CCNC(=O)c1[c]c(S)ccc1 + hydrogen atom, [H]	112.2
C-H	O=CCNC(=O)c1c[c]cc(S)c1 + hydrogen atom, [H]	113.0
C-H	O=CCNC(=O)c1cc[c]c(S)c1 + hydrogen atom, [H]	113.4